# Bonds broken and formed, computed (isolated molecules, 298.15 K, bond dissociation enthalpies in kJ/mol, ±3 kJ/mol)

COC(=O)CC(=O)c1cccc(N(C)C)c1 + Cl (hydrogen chloride) → CCl (chloromethane) + CN(C)c1cccc(C(=O)CC(=O)O)c1: ΔH -12.0 kJ/mol
  broken: C-O in COC(=O)CC(=O)c1cccc(N(C)C)c1 370.6, Cl-H in Cl (hydrogen chloride) 431.1
  formed: C-Cl in CCl (chloromethane) 349.7, O-H in CN(C)c1cccc(C(=O)CC(=O)O)c1 464.0

COC(=O)CC(=O)c1cccc(N)c1 + C (methane) → COC(=O)CC(=O)c1cccc(C)c1 + N (ammonia): ΔH -5.5 kJ/mol
  broken: C-N in COC(=O)CC(=O)c1cccc(N)c1 438.5, C-H in C (methane) 438.0
  formed: C-C in COC(=O)CC(=O)c1cccc(C)c1 433.4, N-H in N (ammonia) 448.6